Calculated geometry (gas phase, Å, at the energy minimum):

NCc1ccc(-c2ccc(Cl)cc2)s1, C11H10ClNS:

Rotational constants (GHz): 2.058, 0.209, 0.194

24
C11H10ClNS
N 3.4397 -0.7582 2.5364
C 3.6878 -0.2084 1.2070
C 2.4004 0.1868 0.5572
C 2.1539 1.2589 -0.2539
C 0.8214 1.2894 -0.7433
C 0.0645 0.2385 -0.2935
C -1.3475 -0.0395 -0.5669
C -1.8508 -1.3433 -0.5378
C -3.1905 -1.6006 -0.7966
C -4.0386 -0.5441 -1.0972
Cl -5.7093 -0.8560 -1.4259
C -3.5658 0.7610 -1.1356
C -2.2275 1.0062 -0.8639
S 0.9926 -0.7854 0.7415
H 3.0710 -0.0427 3.1491
H 4.2988 -1.0965 2.9474
H 4.1703 -0.9899 0.6171
H 4.3503 0.6639 1.1914
H 2.9056 1.9958 -0.4965
H 0.4413 2.0465 -1.4129
H -1.1861 -2.1693 -0.3230
H -3.5738 -2.6098 -0.7752
H -4.2420 1.5719 -1.3618
H -1.8656 2.0249 -0.8630

NCc1ccc(B(O)O)s1, C5H8BNO2S:

Rotational constants (GHz): 2.815, 0.645, 0.534

18
C5H8BNO2S
N -1.8203 -2.4122 1.1002
C -2.2698 -1.2142 0.3980
C -1.1224 -0.2861 0.1541
C -1.1248 1.0842 0.1700
C 0.1350 1.6398 -0.1644
C 1.0970 0.6931 -0.4270
B 2.5819 0.9399 -0.7977
O 3.4982 -0.0551 -1.0002
O 2.9980 2.2292 -0.9306
S 0.4302 -0.8869 -0.2580
H -2.5796 -3.0720 1.1964
H -1.5046 -2.1756 2.0320
H -3.0512 -0.6489 0.9171
H -2.6872 -1.5346 -0.5583
H -2.0027 1.6648 0.4138
H 0.3439 2.6983 -0.2033
H 3.1496 -0.9394 -0.8841
H 3.9287 2.2758 -1.1578

NCc1ccc(C2CC2)s1, C8H11NS:

Rotational constants (GHz): 3.343, 0.621, 0.557

21
C8H11NS
N 0.7031 -1.0267 -3.7920
C -0.2715 -0.1353 -3.1646
C -0.3407 -0.1910 -1.6666
C -1.3336 -0.7170 -0.8902
C -1.0539 -0.6465 0.5045
C 0.1519 -0.0677 0.7814
C 0.7863 0.1734 2.0940
C -0.0789 0.5261 3.2712
C 0.8145 1.5687 2.6634
S 0.9433 0.4038 -0.6803
H 1.6390 -0.7713 -3.5039
H 0.5558 -1.9717 -3.4606
H -0.0544 0.8799 -3.4965
H -1.2601 -0.3872 -3.5492
H -2.2364 -1.1392 -1.3075
H -1.7137 -1.0136 1.2763
H 1.6542 -0.4360 2.3085
H 0.1936 0.1194 4.2325
H -1.1392 0.6186 3.0945
H 0.3469 2.3427 2.0741
H 1.6937 1.8706 3.2113

NCc1ccc([C@H]2CO2)s1, C7H9NOS:

Rotational constants (GHz): 3.545, 0.616, 0.554

19
C7H9NOS
N -2.5048 -1.9617 -1.4564
C -1.6509 -0.9448 -2.0639
C -0.8309 -0.2573 -1.0205
C -0.5192 1.0694 -0.9287
C 0.3254 1.3708 0.1755
C 0.6374 0.2602 0.9062
C 1.4870 0.1842 2.1109
C 2.8678 0.6793 2.1003
O 1.8194 1.4351 2.7105
S -0.1044 -1.1522 0.2600
H -3.0223 -2.4604 -2.1671
H -3.1787 -1.5283 -0.8386
H -2.1913 -0.1702 -2.6190
H -0.9965 -1.4524 -2.7743
H -0.8901 1.8059 -1.6265
H 0.6675 2.3584 0.4435
H 1.2387 -0.5981 2.8195
H 3.5926 0.2639 2.7889
H 3.2534 1.0980 1.1796

NCc1ccc(CC(=O)O)s1, C7H9NO2S:

Rotational constants (GHz): 2.237, 0.497, 0.459

20
C7H9NO2S
N 2.4259 -2.2428 1.5118
C 2.1764 -0.8682 1.9427
C 1.2591 -0.0669 1.0655
C 1.5855 0.9286 0.1887
C 0.4640 1.4329 -0.5276
C -0.7041 0.8132 -0.1903
C -2.0630 1.0599 -0.7499
C -2.5115 0.0147 -1.7460
O -1.8673 -0.9139 -2.1476
O -3.7747 0.2641 -2.1534
S -0.4333 -0.3868 1.0127
H 1.5597 -2.7665 1.5148
H 2.7478 -2.2421 0.5520
H 1.7887 -0.9044 2.9607
H 3.1318 -0.3457 1.9877
H 2.5966 1.2886 0.0656
H 0.5174 2.2214 -1.2640
H -2.8235 1.1174 0.0300
H -2.0818 2.0227 -1.2621
H -3.9938 -0.4264 -2.7913